Bonds broken and formed, computed (isolated molecules, 298.15 K, bond dissociation enthalpies in kcal/mol, ±0.5 kcal/mol):

O=CCOC=O + chloromethane, CCl -> CCOC=O + O=CCl: ΔH -9.2 kcal/mol
  broken: C-C in O=CCOC=O 80.6, C-Cl in chloromethane, CCl 83.6
  formed: C-C in CCOC=O 90.5, C-Cl in O=CCl 82.9

Oc1coc(F)n1 + chlorine, ClCl -> Oc1nc(F)oc1Cl + hydrogen chloride, Cl: ΔH -23.5 kcal/mol
  broken: C-H in Oc1coc(F)n1 122.3, Cl-Cl in chlorine, ClCl 57.8
  formed: C-Cl in Oc1nc(F)oc1Cl 100.6, H-Cl in hydrogen chloride, Cl 103.0